## Computed proton affinities (gas phase, 298.15 K, ±0.5 kcal/mol)

### CSCC(=O)Cc1cccs1

ion formed: atom; proton affinity (kcal/mol)
CSCC(=[OH+])Cc1cccs1: O; 206.7
C[SH+]CC(=O)Cc1cccs1: S; 204.7

### NCCOCC=O

[NH3+]CCOCC=O: N; 229.6

### O=C(O)CNS(=O)(=O)Cc1ccccc1

O=C(O)CNS(=O)(=[OH+])Cc1ccccc1: O; 205.1
O=S(=O)(Cc1ccccc1)NCC(O)=[OH+]: O; 202.7

### O=CC=CC(O)C1CO1

O=CC=CC(O)C1C[OH+]1: O; 203.8
OC(C=CC=[OH+])C1CO1: O; 203.3

### Oc1ccnc(OC2CCNC3NCCC32)c1

Oc1ccnc(OC2CCNC3[NH2+]CCC32)c1: N; 235.5
Oc1ccnc(OC2CC[NH2+]C3NCCC32)c1: N; 235.2
Oc1cc[nH+]c(OC2CCNC3NCCC32)c1: N; 231.5
[OH2+]c1ccnc(OC2CCNC3NCCC32)c1: O; 172.3

### C=CC(SC=CC(F)F)c1ccccc1

C=CC([SH+]C=CC(F)F)c1ccccc1: S; 199.3

### c1cnc2cscc2c1

c1c[nH+]c2cscc2c1: N; 226.4